Conformers (calculated, isolated molecules, atoms numbered as in the SMILES, hydrogens last, from a machine-learned potential, ±0.4 kJ/mol):

COC(=O)N1C[C@H]1[C@H]1CO1:

conformer,shape,relative energy (kJ/mol)
1,C1-O2-C3-O4 1°; O2-C3-N5-C6 55°; C6-C7-C8-C9 -55°,0.00
2,C1-O2-C3-O4 -2°; O2-C3-N5-C6 138°; C6-C7-C8-C9 -175°,0.49
3,C1-O2-C3-O4 2°; O2-C3-N5-C6 -65°; C6-C7-C8-C9 -173°,0.52
4,C1-O2-C3-O4 -2°; O2-C3-N5-C6 139°; C6-C7-C8-C9 -60°,2.24

COC(=O)N1C[C@H]1CC(C)=O:

conformer,shape,relative energy (kJ/mol)
1,C1-O2-C3-O4 0°; O2-C3-N5-C6 142°; C6-C7-C8-C9 150°; C7-C8-C9-C10 -88°,0.00
2,C1-O2-C3-O4 -3°; O2-C3-N5-C6 58°; C6-C7-C8-C9 156°; C7-C8-C9-C10 -146°,2.26
3,C1-O2-C3-O4 -1°; O2-C3-N5-C6 142°; C6-C7-C8-C9 38°; C7-C8-C9-C10 100°,2.65
4,C1-O2-C3-O4 0°; O2-C3-N5-C6 -150°; C6-C7-C8-C9 -88°; C7-C8-C9-C10 -179°,15.73